Distorted molecules, calculated positions (Å), relaxed positions (Å), forces (eV/Å, ±0.009) and work on the way back, half of force times distance (eV). Atoms in the order of the SMILES, hydrogens last

## C#CC/C=C\[C@H](C=O)C(C)=O

C1: at (-1.292, 0.434, -3.302); relaxed (-1.292, 0.434, -3.302); force (0.007, 0.013, 0.039); work (0.000)
C2: at (-1.290, 0.888, -2.186); relaxed (-1.290, 0.888, -2.186); force (-0.076, -0.019, -0.031); work (0.000)
C3: at (-1.243, 1.430, -0.826); relaxed (-1.243, 1.430, -0.826); force (0.804, 0.628, -0.322); work (0.000)
C4: at (0.221, 1.722, -0.428); relaxed (0.178, 1.663, -0.384); force (-2.656, -4.692, 3.914); work (0.282)
C5: at (0.793, 1.015, 0.605); relaxed (0.793, 1.015, 0.605); force (-0.136, 1.413, -1.589); work (0.000)
C6: at (0.154, -0.039, 1.458); relaxed (0.154, -0.039, 1.458); force (-0.130, 0.176, -0.206); work (0.000)
C7: at (1.038, -0.468, 2.618); relaxed (1.038, -0.468, 2.618); force (0.124, 0.059, -0.011); work (0.000)
O8: at (2.198, -0.165, 2.736); relaxed (2.198, -0.165, 2.736); force (-0.058, -0.022, 0.010); work (0.000)
C9: at (-0.200, -1.353, 0.736); relaxed (-0.200, -1.353, 0.736); force (-0.009, -0.030, -0.034); work (0.000)
C10: at (0.679, -1.775, -0.405); relaxed (0.679, -1.775, -0.405); force (-0.006, -0.018, -0.003); work (0.000)
O11: at (-1.132, -2.014, 1.130); relaxed (-1.132, -2.014, 1.130); force (-0.004, 0.008, 0.011); work (0.000)
H12: at (-1.308, 0.039, -4.287); relaxed (-1.308, 0.039, -4.287); force (0.002, -0.009, -0.022); work (0.000)
H13: at (-1.760, 0.747, -0.152); relaxed (-1.760, 0.747, -0.152); force (0.257, 0.031, 0.101); work (0.000)
H14: at (-1.795, 2.372, -0.806); relaxed (-1.795, 2.372, -0.806); force (-0.094, -0.023, -0.026); work (0.000)
H15: at (0.730, 2.404, -0.947); relaxed (0.730, 2.404, -0.947); force (1.932, 2.563, -1.942); work (0.000)
H16: at (1.827, 1.244, 0.830); relaxed (1.827, 1.244, 0.830); force (0.056, -0.088, 0.118); work (0.000)
H17: at (-0.787, 0.296, 1.902); relaxed (-0.787, 0.296, 1.902); force (0.000, -0.003, -0.009); work (0.000)
H18: at (0.539, -1.122, 3.351); relaxed (0.539, -1.122, 3.351); force (-0.020, -0.010, 0.000); work (0.000)
H19: at (0.511, -2.827, -0.616); relaxed (0.511, -2.827, -0.616); force (0.003, 0.013, -0.001); work (0.000)
H20: at (0.432, -1.181, -1.286); relaxed (0.432, -1.181, -1.286); force (0.000, 0.006, 0.000); work (0.000)
H21: at (1.727, -1.587, -0.172); relaxed (1.727, -1.587, -0.172); force (0.003, 0.002, 0.003); work (0.000)

Sum of the work: 0.282 eV. Energy above the relaxed shape: 0.272 eV

## CC(C)/C=C\C(F)(F)F

C1: at (-0.938, 0.505, -1.677); relaxed (-0.938, 0.505, -1.677); force (-0.091, 0.056, 0.048); work (0.000)
C2: at (-0.339, 0.555, -0.272); relaxed (-0.339, 0.555, -0.272); force (1.442, 0.079, -0.806); work (0.000)
C3: at (0.005, 1.991, 0.118); relaxed (0.005, 1.991, 0.118); force (-0.121, 0.061, -0.016); work (0.000)
C4: at (0.995, -0.247, -0.305); relaxed (0.899, -0.286, -0.226); force (-7.052, -4.053, 6.879); work (0.689)
C5: at (1.127, -1.361, 0.529); relaxed (1.127, -1.361, 0.529); force (0.857, 2.102, -2.150); work (0.000)
C6: at (0.133, -1.922, 1.495); relaxed (0.133, -1.922, 1.495); force (-0.090, 0.260, -0.163); work (0.000)
F7: at (-0.175, -1.062, 2.477); relaxed (-0.175, -1.062, 2.477); force (0.003, 0.006, 0.016); work (0.000)
F8: at (0.616, -3.025, 2.079); relaxed (0.616, -3.025, 2.079); force (0.014, 0.093, -0.079); work (0.000)
F9: at (-1.026, -2.262, 0.911); relaxed (-1.026, -2.262, 0.911); force (0.003, -0.022, -0.010); work (0.000)
H10: at (-0.216, 0.864, -2.413); relaxed (-0.216, 0.864, -2.413); force (-0.027, 0.008, -0.006); work (0.000)
H11: at (-1.822, 1.138, -1.736); relaxed (-1.822, 1.138, -1.736); force (-0.035, 0.008, -0.033); work (0.000)
H12: at (-1.224, -0.511, -1.946); relaxed (-1.224, -0.511, -1.946); force (0.011, 0.004, -0.001); work (0.000)
H13: at (-1.072, 0.169, 0.434); relaxed (-1.072, 0.169, 0.434); force (0.340, -0.264, 0.042); work (0.000)
H14: at (0.418, 2.040, 1.124); relaxed (0.418, 2.040, 1.124); force (-0.004, -0.006, -0.007); work (0.000)
H15: at (-0.885, 2.619, 0.079); relaxed (-0.885, 2.619, 0.079); force (0.012, 0.033, 0.014); work (0.000)
H16: at (0.741, 2.409, -0.573); relaxed (0.741, 2.409, -0.573); force (-0.025, 0.014, 0.016); work (0.000)
H17: at (1.698, 0.031, -0.889); relaxed (1.698, 0.031, -0.889); force (4.746, 1.828, -3.903); work (0.000)
H18: at (2.064, -1.894, 0.485); relaxed (2.064, -1.894, 0.485); force (0.017, -0.208, 0.160); work (0.000)

Sum of the work: 0.689 eV. Energy above the relaxed shape: 0.642 eV

## NC(=O)[C@H](c1ccccc1)[C@H]1CO1

N1: at (-0.641, 2.100, 0.765); relaxed (-0.641, 2.100, 0.765); force (0.072, 0.029, -0.040); work (0.000)
C2: at (0.439, 2.007, -0.042); relaxed (0.439, 2.007, -0.042); force (0.046, 0.285, 0.111); work (0.000)
O3: at (1.100, 2.974, -0.373); relaxed (1.100, 2.974, -0.373); force (-0.003, -0.043, -0.066); work (0.000)
C4: at (0.798, 0.605, -0.549); relaxed (0.798, 0.605, -0.549); force (3.064, 1.848, 1.273); work (0.000)
C5: at (-0.153, -0.371, -0.250); relaxed (-0.334, -0.394, -0.460); force (-7.294, -0.408, -9.359); work (1.647)
C6: at (-0.518, -1.189, 0.673); relaxed (-0.518, -1.189, 0.673); force (1.641, -1.432, 4.689); work (0.000)
C7: at (-1.592, -2.072, 0.746); relaxed (-1.592, -2.072, 0.746); force (-1.316, -0.511, -0.928); work (0.000)
C8: at (-2.491, -2.172, -0.309); relaxed (-2.491, -2.172, -0.309); force (0.418, -0.433, 1.343); work (0.000)
C9: at (-2.311, -1.386, -1.443); relaxed (-2.311, -1.386, -1.443); force (1.155, 1.229, -0.563); work (0.000)
C10: at (-1.241, -0.504, -1.515); relaxed (-1.241, -0.504, -1.515); force (1.462, -0.300, 2.685); work (0.000)
C11: at (2.043, 0.093, 0.142); relaxed (2.043, 0.093, 0.142); force (1.044, 0.628, 0.072); work (0.000)
C12: at (3.087, 0.950, 0.696); relaxed (3.087, 0.950, 0.696); force (0.147, -0.098, 0.016); work (0.000)
O13: at (2.131, 0.300, 1.554); relaxed (2.131, 0.300, 1.554); force (-0.097, -0.003, -0.074); work (0.000)
H14: at (-0.834, 2.994, 1.180); relaxed (-0.834, 2.994, 1.180); force (0.006, -0.020, -0.020); work (0.000)
H15: at (-1.114, 1.283, 1.099); relaxed (-1.114, 1.283, 1.099); force (-0.030, -0.019, 0.007); work (0.000)
H16: at (1.052, 0.753, -1.600); relaxed (1.052, 0.753, -1.600); force (-0.356, -0.346, -0.014); work (0.000)
H17: at (0.178, -1.118, 1.497); relaxed (0.178, -1.118, 1.497); force (-0.167, -0.604, 0.828); work (0.000)
H18: at (-1.721, -2.683, 1.628); relaxed (-1.721, -2.683, 1.628); force (0.066, 0.071, -0.032); work (0.000)
H19: at (-3.323, -2.859, -0.250); relaxed (-3.323, -2.859, -0.250); force (0.002, -0.017, 0.030); work (0.000)
H20: at (-3.004, -1.461, -2.270); relaxed (-3.004, -1.461, -2.270); force (0.017, 0.022, -0.038); work (0.000)
H21: at (-1.105, 0.108, -2.397); relaxed (-1.105, 0.108, -2.397); force (0.162, 0.067, 0.069); work (0.000)
H22: at (2.327, -0.907, -0.168); relaxed (2.327, -0.907, -0.168); force (-0.033, 0.016, -0.018); work (0.000)
H23: at (2.981, 2.022, 0.626); relaxed (2.981, 2.022, 0.626); force (-0.005, 0.025, -0.007); work (0.000)
H24: at (4.092, 0.555, 0.771); relaxed (4.092, 0.555, 0.771); force (0.002, 0.015, 0.035); work (0.000)

Sum of the work: 1.647 eV. Energy above the relaxed shape: 1.895 eV

## CC(=O)O[C@H](CCO)CB(O)O

C1: at (0.694, -3.378, 0.470); relaxed (0.620, -3.569, 0.399); force (-3.097, -6.834, -2.581); work (0.859)
C2: at (-0.069, -2.460, -0.340); relaxed (-0.069, -2.460, -0.340); force (-0.132, 2.002, -0.157); work (0.000)
O3: at (-1.006, -2.591, -1.082); relaxed (-1.006, -2.591, -1.082); force (0.347, -0.435, 0.302); work (0.000)
O4: at (0.501, -1.267, -0.056); relaxed (0.501, -1.267, -0.056); force (-0.313, 1.119, -0.477); work (0.000)
C5: at (-0.106, -0.096, -0.673); relaxed (-0.106, -0.096, -0.673); force (0.093, 0.075, 0.027); work (0.000)
C6: at (1.031, 0.895, -0.845); relaxed (1.031, 0.895, -0.845); force (-0.032, 0.040, -0.043); work (0.000)
C7: at (0.612, 2.215, -1.476); relaxed (0.612, 2.215, -1.476); force (0.033, 0.016, 0.003); work (0.000)
O8: at (-0.143, 3.049, -0.607); relaxed (-0.143, 3.049, -0.607); force (0.010, 0.000, 0.018); work (0.000)
C9: at (-1.259, 0.380, 0.202); relaxed (-1.259, 0.380, 0.202); force (0.016, -0.011, 0.012); work (0.000)
B10: at (-0.817, 0.876, 1.645); relaxed (-0.817, 0.876, 1.645); force (0.022, -0.011, -0.023); work (0.000)
O11: at (-1.347, 1.983, 2.236); relaxed (-1.347, 1.983, 2.236); force (0.005, -0.004, 0.026); work (0.000)
O12: at (0.131, 0.225, 2.375); relaxed (0.131, 0.225, 2.375); force (-0.008, -0.012, 0.001); work (0.000)
H13: at (1.696, -3.500, 0.262); relaxed (1.696, -3.500, 0.262); force (2.140, 0.572, -0.163); work (0.000)
H14: at (0.411, -3.474, 1.464); relaxed (0.411, -3.474, 1.464); force (-0.236, 0.556, 1.888); work (0.000)
H15: at (0.250, -4.523, 0.041); relaxed (0.250, -4.523, 0.041); force (1.222, 2.909, 1.197); work (0.000)
H16: at (-0.479, -0.406, -1.648); relaxed (-0.479, -0.406, -1.648); force (-0.005, -0.001, -0.015); work (0.000)
H17: at (1.791, 0.435, -1.480); relaxed (1.791, 0.435, -1.480); force (-0.003, -0.003, 0.009); work (0.000)
H18: at (1.502, 1.091, 0.122); relaxed (1.502, 1.091, 0.122); force (0.005, 0.000, 0.007); work (0.000)
H19: at (-0.028, 2.040, -2.340); relaxed (-0.028, 2.040, -2.340); force (-0.002, -0.004, -0.003); work (0.000)
H20: at (1.501, 2.744, -1.828); relaxed (1.501, 2.744, -1.828); force (-0.015, -0.003, -0.003); work (0.000)
H21: at (0.420, 3.309, 0.127); relaxed (0.420, 3.309, 0.127); force (-0.007, -0.005, -0.010); work (0.000)
H22: at (-1.783, 1.175, -0.328); relaxed (-1.783, 1.175, -0.328); force (-0.016, 0.007, -0.004); work (0.000)
H23: at (-1.966, -0.449, 0.294); relaxed (-1.966, -0.449, 0.294); force (-0.007, 0.000, 0.003); work (0.000)
H24: at (-1.949, 2.443, 1.653); relaxed (-1.949, 2.443, 1.653); force (-0.016, 0.015, -0.017); work (0.000)
H25: at (0.483, -0.524, 1.887); relaxed (0.483, -0.524, 1.887); force (-0.003, 0.013, 0.005); work (0.000)

Sum of the work: 0.859 eV. Energy above the relaxed shape: 1.016 eV

## C=C/C=C(\C(=O)SC)c1ccc(C(F)(F)F)cc1

C1: at (1.131, -4.436, 1.088); relaxed (1.131, -4.436, 1.088); force (0.015, -0.018, 0.021); work (0.000)
C2: at (0.370, -3.563, 0.414); relaxed (0.370, -3.563, 0.414); force (0.004, 0.027, 0.007); work (0.000)
C3: at (0.521, -2.135, 0.612); relaxed (0.521, -2.135, 0.612); force (0.018, -0.025, 0.010); work (0.000)
C4: at (-0.164, -1.130, 0.022); relaxed (-0.164, -1.130, 0.022); force (0.021, -0.035, -0.040); work (0.000)
C5: at (-1.243, -1.407, -0.972); relaxed (-1.243, -1.407, -0.972); force (0.016, 0.008, 0.030); work (0.000)
O6: at (-1.921, -2.411, -0.987); relaxed (-1.921, -2.411, -0.987); force (-0.008, -0.011, -0.006); work (0.000)
S7: at (-1.422, -0.143, -2.206); relaxed (-1.422, -0.143, -2.206); force (0.007, 0.001, 0.007); work (0.000)
C8: at (-2.688, -0.946, -3.196); relaxed (-2.688, -0.946, -3.196); force (-0.014, -0.013, -0.019); work (0.000)
C9: at (0.187, 0.278, 0.317); relaxed (0.187, 0.278, 0.317); force (-0.012, -0.394, -0.105); work (0.000)
C10: at (-0.801, 1.197, 0.683); relaxed (-0.801, 1.197, 0.683); force (0.293, -2.360, -0.703); work (0.000)
C11: at (-0.391, 2.434, 0.976); relaxed (-0.468, 2.503, 1.005); force (-4.855, 4.456, 1.857); work (0.368)
C12: at (0.862, 2.908, 0.956); relaxed (0.862, 2.908, 0.956); force (2.470, -0.134, -0.355); work (0.000)
C13: at (1.206, 4.338, 1.251); relaxed (1.206, 4.338, 1.251); force (-0.234, 0.042, 0.049); work (0.000)
F14: at (0.442, 4.842, 2.225); relaxed (0.442, 4.842, 2.225); force (0.022, -0.010, -0.004); work (0.000)
F15: at (1.026, 5.119, 0.176); relaxed (1.026, 5.119, 0.176); force (0.020, -0.032, 0.008); work (0.000)
F16: at (2.481, 4.482, 1.627); relaxed (2.481, 4.482, 1.627); force (-0.068, -0.070, -0.036); work (0.000)
C17: at (1.857, 2.012, 0.586); relaxed (1.857, 2.012, 0.586); force (0.446, 0.036, -0.028); work (0.000)
C18: at (1.517, 0.703, 0.270); relaxed (1.517, 0.703, 0.270); force (-0.028, 0.004, 0.005); work (0.000)
H19: at (1.870, -4.101, 1.805); relaxed (1.870, -4.101, 1.805); force (-0.007, 0.004, -0.009); work (0.000)
H20: at (1.026, -5.501, 0.941); relaxed (1.026, -5.501, 0.941); force (0.002, -0.001, -0.002); work (0.000)
H21: at (-0.376, -3.909, -0.284); relaxed (-0.376, -3.909, -0.284); force (-0.017, -0.007, -0.015); work (0.000)
H22: at (1.296, -1.845, 1.316); relaxed (1.296, -1.845, 1.316); force (0.000, 0.000, -0.008); work (0.000)
H23: at (-3.564, -1.144, -2.586); relaxed (-3.564, -1.144, -2.586); force (0.008, 0.001, -0.003); work (0.000)
H24: at (-2.311, -1.878, -3.607); relaxed (-2.311, -1.878, -3.607); force (-0.003, 0.015, 0.011); work (0.000)
H25: at (-2.936, -0.255, -3.997); relaxed (-2.936, -0.255, -3.997); force (0.002, -0.001, -0.002); work (0.000)
H26: at (-1.834, 0.881, 0.727); relaxed (-1.834, 0.881, 0.727); force (0.022, 0.200, 0.055); work (0.000)
H27: at (-1.235, 3.204, 1.302); relaxed (-1.235, 3.204, 1.302); force (1.814, -1.632, -0.702); work (0.000)
H28: at (2.886, 2.333, 0.544); relaxed (2.886, 2.333, 0.544); force (0.053, -0.046, -0.021); work (0.000)
H29: at (2.285, 0.005, -0.033); relaxed (2.285, 0.005, -0.033); force (0.012, -0.003, -0.004); work (0.000)

Sum of the work: 0.368 eV. Energy above the relaxed shape: 0.387 eV